Conformers (computed, gas phase, atoms numbered as in the SMILES, hydrogens last, from a machine-learned potential, ±0.1 kcal/mol)

CCO[C@]1(NCc2nnns2)SCCC[C@]1(S)CN

| conformer | shape | energy above the lowest (kcal/mol) |
| --- | --- | --- |
| 1 | C1-C2-O3-C4 -173°; C2-O3-C4-N5 62°; O3-C4-N5-C6 58°; C4-N5-C6-C7 -60°; N5-C6-C7-N8 -75°; O3 on C4 equatorial; N5 on C4 axial; S17 on C16 equatorial; C18 on C16 axial; hydrogen bond N19-H···O3 2.21 Å | 0.00 |
| 2 | C1-C2-O3-C4 154°; C2-O3-C4-N5 -54°; O3-C4-N5-C6 -43°; C4-N5-C6-C7 -156°; N5-C6-C7-N8 -160°; O3 on C4 equatorial; N5 on C4 axial; S17 on C16 equatorial; C18 on C16 axial | 0.38 |
| 3 | C1-C2-O3-C4 -164°; C2-O3-C4-N5 61°; O3-C4-N5-C6 38°; C4-N5-C6-C7 -141°; N5-C6-C7-N8 21°; O3 on C4 equatorial; N5 on C4 axial; S17 on C16 equatorial; C18 on C16 axial; hydrogen bond N5-H···N8 2.19 Å | 0.56 |
| 4 | C1-C2-O3-C4 171°; C2-O3-C4-N5 51°; O3-C4-N5-C6 -136°; C4-N5-C6-C7 156°; N5-C6-C7-N8 158°; O3 on C4 equatorial; N5 on C4 axial; S17 on C16 equatorial; C18 on C16 axial | 1.65 |
| 5 | C1-C2-O3-C4 143°; C2-O3-C4-N5 -47°; O3-C4-N5-C6 -67°; C4-N5-C6-C7 158°; N5-C6-C7-N8 104°; O3 on C4 equatorial; N5 on C4 axial; S17 on C16 equatorial; C18 on C16 axial; hydrogen bond N19-H···O3 2.26 Å | 2.44 |

CCO[C@]1(NN)[C@](C=O)(C(=O)O)[C@]1(N(C)C(=O)OC)[N+](=O)[O-]

| conformer | shape | energy above the lowest (kcal/mol) |
| --- | --- | --- |
| 1 | C1-C2-O3-C4 -165°; C2-O3-C4-N5 -70°; O3-C4-N5-N6 -65°; C4-N5-N6-H29 87°; C4-C7-C8-O9 69°; hydrogen bond N5-H···O17 2.22 Å; hydrogen bond O12-H···O3 1.79 Å | 0.00 |
| 2 | C1-C2-O3-C4 106°; C2-O3-C4-N5 -70°; O3-C4-N5-N6 -51°; C4-N5-N6-H29 -89°; C4-C7-C8-O9 -133°; hydrogen bond N5-H···O17 2.22 Å | 0.02 |
| 3 | C1-C2-O3-C4 -169°; C2-O3-C4-N5 -69°; O3-C4-N5-N6 -52°; C4-N5-N6-H29 -84°; C4-C7-C8-O9 -96°; hydrogen bond O12-H···O3 1.87 Å | 1.05 |
| 4 | C1-C2-O3-C4 162°; C2-O3-C4-N5 56°; O3-C4-N5-N6 54°; C4-N5-N6-H29 -87°; C4-C7-C8-O9 20°; hydrogen bond N5-H···O9 2.04 Å | 2.57 |
| 5 | C1-C2-O3-C4 161°; C2-O3-C4-N5 56°; O3-C4-N5-N6 52°; C4-N5-N6-H29 -116°; C4-C7-C8-O9 15°; hydrogen bond N5-H···O9 2.04 Å | 3.14 |

CCO[C@]1(NN)[C@](C=O)(C(=O)O)[C@@]1(N(C)C(=O)OC)[N+](=O)[O-]

| conformer | shape | energy above the lowest (kcal/mol) |
| --- | --- | --- |
| 1 | C1-C2-O3-C4 166°; C2-O3-C4-N5 66°; O3-C4-N5-N6 53°; C4-N5-N6-H29 -27°; C4-C7-C8-O9 -137°; hydrogen bond N6-H···O22 2.27 Å; hydrogen bond O12-H···O9 1.66 Å | 0.00 |
| 2 | C1-C2-O3-C4 -159°; C2-O3-C4-N5 -30°; O3-C4-N5-N6 -77°; C4-N5-N6-H29 -103°; C4-C7-C8-O9 37°; hydrogen bond N5-H···O21 2.06 Å; hydrogen bond O12-H···O3 1.69 Å | 0.31 |
| 3 | C1-C2-O3-C4 62°; C2-O3-C4-N5 55°; O3-C4-N5-N6 59°; C4-N5-N6-H29 -86°; C4-C7-C8-O9 -165°; hydrogen bond O12-H···O9 1.66 Å | 3.10 |
| 4 | C1-C2-O3-C4 170°; C2-O3-C4-N5 51°; O3-C4-N5-N6 49°; C4-N5-N6-H29 98°; C4-C7-C8-O9 -45° | 3.72 |
| 5 | C1-C2-O3-C4 -35°; C2-O3-C4-N5 76°; O3-C4-N5-N6 45°; C4-N5-N6-H29 87°; C4-C7-C8-O9 -158° | 5.10 |